Computed heats of reaction (gas phase, 298.15 K, ±0.03 eV)

reaction	heat of reaction (eV)
C[Si](C)(C)C(O)Cc1ccc([N+](=O)[O-])cc1 → C[Si](C)(C)C=Cc1ccc([N+](=O)[O-])cc1 + O	0.143
C[Si](C)(C)C(O)Cc1ccc([N+](=O)[O-])cc1 + O[N+](=O)[O-] → C[Si](C)(C)C(O)Cc1ccc([N+](=O)[O-])cc1[N+](=O)[O-] + O	-1.103
C[Si](C)(C)C(O)Cc1ccc([N+](=O)[O-])cc1 + C → CC(O)[Si](C)(C)C + Cc1ccc([N+](=O)[O-])cc1	0.179
C[Si](C)(C)C(O)Cc1ccc([N+](=O)[O-])cc1 + O[N+](=O)[O-] → C[Si](C)(C)C(O)Cc1ccc([N+](=O)[O-])c([N+](=O)[O-])c1 + O	-0.825
C[Si](C)(C)C(O)Cc1ccco1 + O[N+](=O)[O-] → C[Si](C)(C)C(O)Cc1occc1[N+](=O)[O-] + O	-1.244
C[Si](C)(C)C(O)Cc1ccco1 + C → CC(O)[Si](C)(C)C + Cc1ccco1	0.181
C[Si](C)(C)C(O)Cc1ccco1 + ClCl → C[Si](C)(C)C(O)(Cl)Cc1ccco1 + Cl	-1.549
C[Si](C)(C)C(O)Cc1ccco1 + ClCl → C[Si](C)(C)C(O)Cc1cc(Cl)co1 + Cl	-1.118
C[Si](C)(C)C(O)Cc1cccs1 + ClCl → C[Si](C)(C)C(O)(Cl)Cc1cccs1 + Cl	-1.559
C[Si](C)(C)C(O)Cc1cccs1 → C[Si](C)(C)C(=O)Cc1cccs1 + [H][H]	0.772
C[Si](C)(C)C(O)Cc1cccs1 → C[Si](C)(C)C=Cc1cccs1 + O	0.109
C[Si](C)(C)C(O)Cc1cccs1 + ClCl → C[Si](C)(C)C(O)Cc1cc(Cl)cs1 + Cl	-1.201
C[Si](C)(C)C(O)Cc1ccncc1 + ClCl → C[Si](C)(CCl)C(O)Cc1ccncc1 + Cl	-1.115
C[Si](C)(C)C(O)Cc1ccncc1 → C[Si](C)(C)C(=O)Cc1ccncc1 + [H][H]	0.770
C[Si](C)(C)C(O)Cc1ccncc1 + ClCl → C[Si](C)(C)C(O)(Cl)Cc1ccncc1 + Cl	-1.551
C[Si](C)(C)C(O)Cc1ccncc1 + C → CCc1ccncc1 + C[Si](C)(C)CO	0.298